## Computed bond strengths (gas phase, 298.15 K, machine-learned potential, ±1.8 kJ/mol)

### Cc1cnco1

bond,radicals formed,bond dissociation enthalpy (kJ/mol)
C-H,[CH2]c1cnco1 + [H],369.7
C-C,[CH3] + [c]1cnco1,480.2
C-H,Cc1cn[c]o1 + [H],496.3
C-H,Cc1[c]nco1 + [H],498.5

### ClCc1cnco1

bond,radicals formed,bond dissociation enthalpy (kJ/mol)
C-Cl,[Cl] + [CH2]c1cnco1,284.5
C-H,Cl[CH]c1cnco1 + [H],359.2
C-C,[CH2]Cl + [c]1cnco1,460.1
C-H,ClCc1cn[c]o1 + [H],498.5
C-H,ClCc1[c]nco1 + [H],499.2

### Clc1ccc(-c2cnco2)cc1

bond,radicals formed,bond dissociation enthalpy (kJ/mol)
C-Cl,[Cl] + [c]1ccc(-c2cnco2)cc1,406.4
C-H,Clc1c[c]c(-c2cnco2)cc1 + [H],473.7
C-H,Clc1[c]cc(-c2cnco2)cc1 + [H],479.9
C-H,Clc1ccc(-c2[c]nco2)cc1 + [H],496.8
C-H,Clc1ccc(-c2cn[c]o2)cc1 + [H],498.5
C-C,Clc1cc[c]cc1 + [c]1cnco1,540.6